Geometry and vibrations (computed, gas phase, Å, at the energy minimum)

O=C(Cn1ncnn1)c1ncncn1, C6H5N7O:

19
C6H5N7O
O -0.94 1.30 0.71
C -0.27 0.50 0.12
C -0.29 -1.00 0.43
N -1.20 -1.27 1.51
N -0.85 -1.16 2.79
C -2.01 -1.40 3.38
N -3.01 -1.64 2.51
N -2.47 -1.55 1.32
C 0.66 0.91 -1.01
N 0.68 2.19 -1.35
C 1.52 2.47 -2.34
N 2.30 1.59 -2.98
C 2.19 0.34 -2.54
N 1.38 -0.07 -1.56
H 0.70 -1.34 0.70
H -0.62 -1.55 -0.44
H -2.13 -1.41 4.45
H 1.57 3.50 -2.67
H 2.80 -0.41 -3.02

Vibrational wavenumbers, cm⁻¹: 27, 38, 66, 74, 141, 154, 298, 321, 344, 356, 400, 471, 588, 677, 696, 706, 721, 794, 812, 849, 896, 956, 985, 1007, 1022, 1046, 1048, 1057, 1152, 1153, 1170, 1180, 1232, 1276, 1314, 1319, 1360, 1384, 1424, 1439, 1447, 1464, 1492, 1590, 1604, 1804, 3103, 3160, 3200, 3202, 3298
Zero-point energy: 3.553 eV
Entropy at 298.15 K (vibrations below 60 cm^-1 counted as 60): 443.4 J/(mol K)
Rotational constants (GHz): 2.726, 0.329, 0.312

ON[C@H]1CCCSC1, C5H11NOS:

19
C5H11NOS
O -2.22 1.74 1.37
N -1.95 0.46 0.78
C -0.50 0.38 0.56
C -0.17 -1.08 0.28
C 1.31 -1.32 0.02
C 1.82 -0.53 -1.18
S 1.64 1.25 -0.94
C -0.13 1.27 -0.62
H -2.90 2.10 0.80
H -2.18 -0.19 1.52
H 0.04 0.72 1.44
H -0.75 -1.41 -0.59
H -0.49 -1.69 1.13
H 1.48 -2.38 -0.16
H 1.89 -1.04 0.90
H 2.88 -0.70 -1.34
H 1.29 -0.82 -2.08
H -0.40 2.30 -0.40
H -0.68 0.95 -1.51

Vibrational wavenumbers, cm⁻¹: 107, 141, 190, 234, 300, 340, 353, 363, 439, 476, 529, 691, 785, 818, 847, 873, 911, 948, 963, 1022, 1075, 1083, 1092, 1108, 1172, 1228, 1240, 1262, 1293, 1320, 1330, 1359, 1387, 1397, 1406, 1470, 1472, 1485, 1495, 1501, 3007, 3021, 3034, 3036, 3043, 3066, 3085, 3108, 3121, 3469, 3840
Zero-point energy: 4.484 eV
Entropy at 298.15 K (vibrations below 60 cm^-1 counted as 60): 372.2 J/(mol K)
Rotational constants (GHz): 2.976, 1.179, 0.901

C=CNN(CC(=O)N[C@]1(P(C)C)S[C@]1(Br)SC)C(F)(F)F, C10H16BrF3N3OPS2:

37
C10H16BrF3N3OPS2
C 1.07 -2.32 -1.07
C 0.44 -2.79 0.01
N -0.84 -2.45 0.45
N -1.63 -1.67 -0.40
C -2.37 -0.66 0.37
C -1.51 0.50 0.84
O -1.98 1.32 1.60
N -0.26 0.56 0.32
C 0.59 1.70 0.49
P 1.75 1.72 1.95
C 0.63 1.05 3.23
C 2.67 0.17 1.56
S -0.17 3.31 0.11
C 1.06 2.36 -0.79
Br 2.87 3.06 -0.83
S 0.60 1.59 -2.33
C 0.44 3.08 -3.32
C -2.46 -2.45 -1.24
F -3.13 -1.67 -2.08
F -3.38 -3.16 -0.55
F -1.75 -3.32 -1.93
H 2.10 -2.59 -1.24
H 0.58 -1.68 -1.80
H 0.94 -3.46 0.70
H -1.35 -3.19 0.92
H -3.14 -0.23 -0.27
H -2.85 -1.09 1.24
H 0.00 -0.14 -0.36
H -0.16 1.76 3.46
H 1.23 0.90 4.13
H 0.18 0.10 2.94
H 2.00 -0.66 1.35
H 3.32 0.34 0.70
H 3.29 -0.08 2.41
H 1.39 3.60 -3.38
H -0.33 3.72 -2.89
H 0.13 2.75 -4.31

Vibrational wavenumbers, cm⁻¹: 21, 25, 36, 54, 60, 64, 73, 86, 98, 109, 125, 135, 142, 168, 184, 192, 202, 209, 216, 230, 242, 249, 257, 268, 272, 292, 302, 360, 365, 378, 399, 433, 452, 473, 514, 534, 580, 597, 622, 628, 664, 688, 692, 697, 716, 727, 740, 742, 812, 815, 836, 866, 884, 887, 920, 950, 969, 980, 985, 995, 1001, 1025, 1059, 1119, 1147, 1177, 1211, 1234, 1263, 1278, 1303, 1312, 1330, 1332, 1349, 1352, 1386, 1450, 1457, 1468, 1468, 1471, 1475, 1480, 1489, 1524, 1536, 1701, 1752, 3028, 3032, 3043, 3056, 3116, 3116, 3127, 3132, 3139, 3147, 3153, 3167, 3190, 3266, 3531, 3576
Zero-point energy: 7.264 eV
Entropy at 298.15 K (vibrations below 60 cm^-1 counted as 60): 711.7 J/(mol K)
Rotational constants (GHz): 0.324, 0.130, 0.120

C=CNN(CC(=O)N[C@]1(P(C)C)S[C@@]1(Br)SC)C(F)(F)F, C10H16BrF3N3OPS2:

37
C10H16BrF3N3OPS2
C 2.06 1.51 2.14
C 0.82 1.55 2.64
N -0.33 1.99 1.99
N -0.18 2.60 0.73
C -1.22 2.13 -0.19
C -1.03 0.69 -0.61
O -1.95 0.07 -1.12
N 0.20 0.17 -0.42
C 0.52 -1.13 -0.90
P -0.49 -2.53 -0.15
C 0.82 -3.74 0.29
C -0.73 -1.81 1.52
S 2.30 -1.36 -1.23
C 0.91 -1.24 -2.36
Br 0.81 0.37 -3.43
S 0.52 -2.72 -3.24
C -1.18 -2.34 -3.69
C -0.10 4.01 0.82
F 0.88 4.37 1.63
F 0.11 4.54 -0.38
F -1.24 4.57 1.31
H 2.84 1.06 2.73
H 2.31 1.93 1.18
H 0.60 1.16 3.62
H -1.03 2.42 2.58
H -2.22 2.22 0.24
H -1.18 2.74 -1.09
H 0.92 0.74 -0.01
H 0.34 -4.51 0.89
H 1.63 -3.29 0.86
H 1.22 -4.21 -0.61
H -1.47 -1.02 1.49
H -1.10 -2.61 2.16
H 0.20 -1.42 1.95
H -1.20 -1.56 -4.45
H -1.74 -2.04 -2.81
H -1.59 -3.26 -4.10

Vibrational wavenumbers, cm⁻¹: 20, 24, 40, 57, 64, 70, 73, 86, 104, 118, 124, 133, 146, 165, 180, 191, 201, 215, 226, 240, 243, 249, 263, 282, 284, 290, 314, 344, 359, 375, 380, 432, 444, 460, 507, 525, 574, 588, 615, 625, 660, 690, 693, 698, 716, 722, 726, 738, 787, 837, 862, 881, 884, 893, 914, 954, 969, 985, 992, 996, 1002, 1026, 1061, 1105, 1147, 1178, 1221, 1234, 1260, 1281, 1302, 1313, 1328, 1333, 1345, 1357, 1384, 1450, 1458, 1465, 1467, 1469, 1475, 1482, 1484, 1525, 1529, 1702, 1742, 3028, 3028, 3047, 3056, 3111, 3113, 3127, 3139, 3147, 3149, 3152, 3170, 3191, 3268, 3536, 3614
Zero-point energy: 7.267 eV
Entropy at 298.15 K (vibrations below 60 cm^-1 counted as 60): 708.7 J/(mol K)
Rotational constants (GHz): 0.319, 0.142, 0.120

O[C@H]1CCC[C@H](C2CC2)N1, C8H15NO:

25
C8H15NO
O -1.36 1.68 1.41
C -1.81 0.96 0.24
C -1.47 1.72 -1.03
C 0.04 1.80 -1.24
C 0.64 0.40 -1.20
C 0.27 -0.31 0.10
C 0.77 -1.72 0.14
C 2.17 -1.98 0.62
C 1.00 -2.37 1.47
N -1.19 -0.33 0.22
H -1.79 2.54 1.42
H -2.89 0.81 0.32
H -1.94 1.20 -1.87
H -1.91 2.72 -0.98
H 0.26 2.29 -2.19
H 0.48 2.41 -0.45
H 1.73 0.44 -1.28
H 0.26 -0.19 -2.03
H 0.73 0.24 0.93
H 0.40 -2.35 -0.65
H 2.76 -1.13 0.93
H 2.73 -2.77 0.14
H 0.81 -1.77 2.35
H 0.77 -3.42 1.58
H -1.45 -0.85 1.05

Vibrational wavenumbers, cm⁻¹: 81, 100, 155, 177, 234, 246, 294, 361, 416, 444, 452, 511, 525, 704, 779, 788, 818, 837, 859, 886, 898, 923, 950, 988, 994, 1027, 1050, 1076, 1077, 1092, 1129, 1137, 1145, 1174, 1202, 1208, 1221, 1246, 1271, 1293, 1318, 1350, 1367, 1373, 1391, 1397, 1433, 1451, 1473, 1479, 1488, 1500, 1510, 1520, 2963, 3027, 3028, 3039, 3044, 3079, 3084, 3094, 3139, 3145, 3160, 3226, 3239, 3526, 3831
Zero-point energy: 6.164 eV
Entropy at 298.15 K (vibrations below 60 cm^-1 counted as 60): 400.2 J/(mol K)
Rotational constants (GHz): 2.477, 0.896, 0.756

COCC(=O)/C=C(/O)CC(=O)O, C7H10O5:

22
C7H10O5
C -2.76 -2.09 0.05
O -3.06 -0.80 -0.44
C -2.65 0.21 0.44
C -1.14 0.47 0.48
O -0.68 1.01 1.47
C -0.39 0.09 -0.70
C 0.95 0.26 -0.83
O 1.53 -0.11 -1.97
C 1.80 0.87 0.26
C 3.28 0.91 0.01
O 3.86 0.57 -0.99
O 3.93 1.40 1.07
H -3.26 -2.26 1.01
H -3.13 -2.80 -0.68
H -1.68 -2.22 0.18
H -3.12 1.14 0.12
H -2.97 0.00 1.47
H -0.92 -0.35 -1.53
H 2.49 0.05 -1.90
H 1.46 1.89 0.46
H 1.62 0.35 1.20
H 4.87 1.42 0.84

Vibrational wavenumbers, cm⁻¹: 14, 46, 58, 81, 120, 131, 168, 185, 228, 273, 382, 388, 397, 450, 492, 546, 568, 590, 644, 670, 714, 768, 847, 876, 948, 954, 962, 975, 1028, 1138, 1174, 1183, 1188, 1229, 1232, 1283, 1309, 1330, 1354, 1371, 1412, 1447, 1468, 1487, 1496, 1503, 1515, 1652, 1726, 1788, 3002, 3025, 3061, 3076, 3092, 3108, 3145, 3214, 3524, 3763
Zero-point energy: 4.699 eV
Entropy at 298.15 K (vibrations below 60 cm^-1 counted as 60): 471.9 J/(mol K)
Rotational constants (GHz): 2.060, 0.416, 0.367